Computed heats of reaction (isolated molecules, 298.15 K, ±0.7 kcal/mol):

reaction	type	heat of reaction (kcal/mol)	ΔG (kcal/mol)	log10 K
COc1ccc(C2CCC=CC2[SiH3])cc1 + O ⇌ COc1ccc(C2CCCC(O)C2[SiH3])cc1	addition of water to the C=C bond	-10.0	2.0	-1.5
COc1ccc(C2CCC=CC2[SiH3])cc1 + ClCl ⇌ COc1ccc(C2CCC=CC2[SiH3])c(Cl)c1 + Cl	chlorination of the aromatic ring	-29.7	-28.4	20.8
CP(C)C1CC=CCC1 + O ⇌ CP(C)C1CCCC(O)C1	addition of water to the C=C bond	-10.5	1.1	-0.8
CP(C)C1CC=CCC1 + Cl ⇌ CP(C)C1CCCC(Cl)C1	addition of hydrogen chloride to the C=C bond	-16.4	-5.3	3.9
CP(C)C1CCC=CC1S + BrBr ⇌ CP(C)C1CCC(Br)C(Br)C1S	addition of bromine to the C=C bond	-28.8	-16.7	12.2
CP(C)C1CCC=CC1S + O ⇌ CP(C)C1CCC(O)CC1S	addition of water to the C=C bond	-9.7	1.5	-1.1
CP(C)C1CCC=CC1c1ccc(Cl)cc1 + BrBr ⇌ CP(C)C1CCC(Br)C(Br)C1c1ccc(Cl)cc1	addition of bromine to the C=C bond	-28.9	-16.3	11.9
CP(C)C1CCC=CC1c1ccc(Cl)cc1 + O[N+](=O)[O-] ⇌ CP(C)C1CCC=CC1c1ccc(Cl)cc1[N+](=O)[O-] + O	nitration of the aromatic ring with nitric acid	-26.3	-24.6	18.0
CS(=O)(=O)C1C=CCCC1 + O ⇌ CS(=O)(=O)C1CCCCC1O	addition of water to the C=C bond	-11.9	0.2	-0.2
CS(=O)(=O)C1C=CCCC1 + Cl ⇌ CS(=O)(=O)C1CCCCC1Cl	addition of hydrogen chloride to the C=C bond	-13.9	-2.4	1.7
CS(=O)(=O)C1C=CCCC1F + ClCl ⇌ CS(=O)(=O)C1C=CC(Cl)CC1F + Cl	chlorination of a saturated carbon	-28.8	-28.1	20.6
CS(=O)(=O)C1C=CCCC1F + Cl ⇌ CS(=O)(=O)C1CC(Cl)CCC1F	addition of hydrogen chloride to the C=C bond	-16.4	-5.2	3.8